# Isomers of C10H13F3O, computed (gas phase, 298.15 K, machine-learned potential, ±1 kJ/mol)

| isomer | relative enthalpy (kJ/mol) |
| --- | --- |
| CC(C)[C@@H]1C=C[C@H](OC(F)(F)F)C=C1 | 0 |
| CC(C)[C@@H]1C=C[C@@H](OC(F)(F)F)C=C1 | 0 |